Reaction enthalpies from bond strengths, computed (gas phase, 298.15 K, bond dissociation enthalpies in kJ/mol, ±2 kJ/mol)

C=C(C)CC(C=O)c1ccc(C)cc1 + ClCl → C=C(C)Cl + Cc1ccc(C(C=O)CCl)cc1
Broken: C-C in C=C(C)CC(C=O)c1ccc(C)cc1 414, Cl-Cl in ClCl 242
Formed: C-Cl in C=C(C)Cl 393, C-Cl in Cc1ccc(C(C=O)CCl)cc1 353
ΔH = 656 - 746 = -90 kJ/mol

C=CC(C)C=O + Br → C=CC(C=O)CBr + [H][H]
Broken: C-H in C=CC(C)C=O 428, Br-H in Br 365
Formed: C-Br in C=CC(C=O)CBr 295, H-H in [H][H] 435
ΔH = 793 - 730 = 63 kJ/mol